## Conformers of C=C(CC)CO/C=C/C(C)=O, calculated (gas phase, atoms numbered as in the SMILES, hydrogens last, ±0.1 kcal/mol)

| conformer | shape | ΔE (kcal/mol) |
| --- | --- | --- |
| 1 | C1-C2-C3-C4 0°; C1-C2-C5-O6 -120°; C2-C5-O6-C7 -178°; C5-O6-C7-C8 1°; C7-C8-C9-C10 1° | 0.00 |
| 2 | C1-C2-C3-C4 -121°; C1-C2-C5-O6 -130°; C2-C5-O6-C7 -179°; C5-O6-C7-C8 1°; C7-C8-C9-C10 2° | 0.09 |
| 3 | C1-C2-C3-C4 1°; C1-C2-C5-O6 141°; C2-C5-O6-C7 -73°; C5-O6-C7-C8 0°; C7-C8-C9-C10 180° | 0.28 |
| 4 | C1-C2-C3-C4 0°; C1-C2-C5-O6 0°; C2-C5-O6-C7 -180°; C5-O6-C7-C8 0°; C7-C8-C9-C10 0° | 0.34 |
| 5 | C1-C2-C3-C4 109°; C1-C2-C5-O6 3°; C2-C5-O6-C7 180°; C5-O6-C7-C8 0°; C7-C8-C9-C10 0° | 0.77 |